Enthalpies of isomers of C10H9N3O6S2 (calculated, gas phase, 298.15 K, from a machine-learned potential, ±0.9 kcal/mol):

isomer                                        ΔH relative to the lowest isomer listed (kcal/mol)
COC(=O)NC(=O)c1nc(O)c(S(=O)(=O)c2ccc[nH]2)s1  0.0
Cc1sc(/C=N/c2onnc2S(C)(=O)=O)c(C(=O)O)c1O     46.0